Computed deprotonation enthalpies (gas phase, 298.15 K, ±2 kJ/mol):

**O=C(O)N(OC(F)(F)F)c1ccco1**

ion formed: atom; deprotonation enthalpy (kJ/mol)
O=C([O-])N(OC(F)(F)F)c1ccco1: O; 1351.9

**O=C(O)N(Oc1ccccc1)OC(F)(F)F**

O=C([O-])N(Oc1ccccc1)OC(F)(F)F: O; 1332.7

**O=C(O)N(S)C1CCC1**

O=C(O)N([S-])C1CCC1: S; 1378.9
O=C([O-])N(S)C1CCC1: O; 1412.5